## Calculated conformers of C[Si](C)(C)CC#Cc1cncnn1 (isolated molecules, atoms numbered as in the SMILES, hydrogens last, machine-learned potential, ±0.004 eV)

conformer,shape,relative energy (eV)
1,C1-Si2-C5-C6 180°,0.000
2,C1-Si2-C5-C6 -177°,0.000